Calculated conformers of CC(=O)N[C@@H]1CC[C@@H](C(=O)O)[C@@H](S(C)(=O)=O)C1 (isolated molecules, atoms numbered as in the SMILES, hydrogens last, ±0.004 eV)

{"conformer": "1", "shape": "C1-C2-N4-C5 171°; C2-N4-C5-C6 -168°; C7-C8-C9-O10 55°; C8-C9-O11-H28 -178°; C8-C12-S13-C14 -174°; N4 on C5 axial; C9 on C8 axial; S13 on C12 equatorial", "relative_energy_ev": 0.000}
{"conformer": "2", "shape": "C1-C2-N4-C5 -173°; C2-N4-C5-C6 -73°; C7-C8-C9-O10 -122°; C8-C9-O11-H28 177°; C8-C12-S13-C14 -49°; N4 on C5 axial; C9 on C8 axial; S13 on C12 equatorial", "relative_energy_ev": 0.038}
{"conformer": "3", "shape": "C1-C2-N4-C5 175°; C2-N4-C5-C6 -81°; C7-C8-C9-O10 -11°; C8-C9-O11-H28 179°; C8-C12-S13-C14 -151°; N4 on C5 equatorial; C9 on C8 equatorial; S13 on C12 axial", "relative_energy_ev": 0.089}
{"conformer": "4", "shape": "C1-C2-N4-C5 179°; C2-N4-C5-C6 62°; C7-C8-C9-O10 52°; C8-C9-O11-H28 -177°; C8-C12-S13-C14 -56°; N4 on C5 axial; C9 on C8 axial; S13 on C12 equatorial", "relative_energy_ev": 0.099}
{"conformer": "5", "shape": "C1-C2-N4-C5 178°; C2-N4-C5-C6 63°; C7-C8-C9-O10 21°; C8-C9-O11-H28 -174°; C8-C12-S13-C14 44°; N4 on C5 equatorial; C9 on C8 equatorial; S13 on C12 axial", "relative_energy_ev": 0.113}